# Bonds broken and formed, calculated (isolated molecules, 298.15 K, bond dissociation enthalpies in kJ/mol, ±3 kJ/mol)

C[Si](C)(C)c1ccccc1Oc1cc(C#N)ccc1N + CCl -> C + C[Si](C)(CCl)c1ccccc1Oc1cc(C#N)ccc1N: ΔH -6.9 kJ/mol
  broken: H-C in C[Si](C)(C)c1ccccc1Oc1cc(C#N)ccc1N 424.2, C-Cl in CCl 349.7
  formed: H-C in C 438.0, C-Cl in C[Si](C)(CCl)c1ccccc1Oc1cc(C#N)ccc1N 342.8

CCCC=CC#N + S -> CCCS + C=CC#N: ΔH 32.5 kJ/mol
  broken: C-C in CCCC=CC#N 439.2, S-H in S 380.5
  formed: C-S in CCCS 312.7, C-H in C=CC#N 474.5